# Bond dissociation enthalpies (computed, isolated molecules, 298.15 K, ±0.5 kcal/mol)

## COCCS(C)=O

bond,radicals formed,bond dissociation enthalpy (kcal/mol)
C-O,methyl radical ([CH3]) + CS(=O)CC[O],83.9
C-O,methoxy radical (C[O]) + [CH2]CS(C)=O,84.3
C-C,[CH2]OC + [CH2]S(C)=O,86.8
C-S,[CH2]COC + C[S]=O,54.9
C-S,COCC[S]=O + methyl radical ([CH3]),54.3
C-H,[CH2]OCCS(C)=O + hydrogen atom ([H]),97.0
C-H,CO[CH]CS(C)=O + hydrogen atom ([H]),92.8
C-H,COC[CH]S(C)=O + hydrogen atom ([H]),100.4
C-H,[CH2]S(=O)CCOC + hydrogen atom ([H]),101.3

## C#Cc1ccsc1OC

bond,radicals formed,bond dissociation enthalpy (kcal/mol)
C-C,[C]#C + COc1[c]ccs1,142.6
C-O,C#Cc1[c]scc1 + methoxy radical (C[O]),103.1
C-O,C#Cc1ccsc1[O] + methyl radical ([CH3]),48.3
C-H,[C]#Cc1ccsc1OC + hydrogen atom ([H]),124.2
C-H,C#Cc1[c]csc1OC + hydrogen atom ([H]),116.1
C-H,C#Cc1c[c]sc1OC + hydrogen atom ([H]),118.1
C-H,C#Cc1ccsc1O[CH2] + hydrogen atom ([H]),98.0